Geometry (computed, gas phase, Å, at the energy minimum):

27
C12H13NO
N -3.02 1.32 3.26
C 2.36 -1.11 -1.39
H -0.12 -1.04 0.65
H 1.62 -0.19 -3.17
C 0.20 2.17 1.65
H 2.72 -1.56 -3.45
C -0.95 2.28 2.42
H -3.01 2.03 3.97
C -1.83 1.20 2.54
H 2.42 1.74 0.25
C 2.07 -0.11 -0.59
H -2.17 -0.85 1.98
C 0.52 0.98 1.00
H -0.60 -0.91 -1.78
O 0.91 -3.31 -3.18
C 0.74 -2.14 -2.93
H 2.91 -1.96 -1.00
C 1.91 -1.18 -2.83
H -3.38 0.46 3.61
H -0.90 -0.94 -3.51
C 1.74 0.90 0.19
C -0.62 -1.56 -2.66
H 0.87 3.02 1.57
H -1.35 -2.35 -2.53
H -1.18 3.21 2.91
C -1.51 0.00 1.89
C -0.36 -0.10 1.14

Structure: CC(=O)CC=C=Cc1ccc(N)cc1

44
C15H22F2N2O2S
C 1.93 0.23 -0.27
H -1.02 -1.18 -2.84
C 0.42 0.46 -0.10
S -0.31 -2.21 1.44
H 0.17 0.09 -2.87
H -0.96 4.90 0.71
C -0.51 -0.54 -0.87
C 0.44 2.45 -1.67
N 0.24 3.71 -2.05
C -0.41 -2.01 -0.33
C -0.13 -0.81 -2.34
O -1.44 -1.57 2.04
C 0.73 -2.73 -1.08
H 2.25 0.40 -1.30
H -2.62 -0.79 -1.24
H -2.08 0.88 -1.31
C 0.95 -1.90 -2.36
H 2.22 -0.77 0.04
F -1.36 3.58 2.49
N -0.28 4.57 -1.18
F -1.52 1.46 2.03
H -1.46 -4.26 1.26
H -1.36 -2.48 -0.57
C 0.54 2.27 2.81
H 0.19 0.31 0.95
C -0.50 -3.96 1.64
H 1.95 -1.48 -2.37
H 0.20 2.09 3.83
H 2.47 0.94 0.36
H 0.85 -2.52 -3.25
C -0.56 4.15 0.05
H 1.63 -2.76 -0.47
H -2.26 0.08 0.26
H 1.18 3.15 2.79
H 0.45 -3.75 -1.30
C -1.95 -0.06 -0.78
H 0.89 1.84 -2.43
C -0.38 2.84 0.50
O 1.01 -1.87 1.90
H 1.09 1.41 2.46
C -0.68 2.53 1.95
H -0.45 -4.13 2.72
C 0.13 1.91 -0.41
H 0.32 -4.47 1.15

Structure: C[C@@H](c1cnncc1C(C)(F)F)[C@@]1(C)CCC[C@H]1S(C)(=O)=O

34
C11H13BrClFN2O5
F -1.82 1.72 -1.52
C -0.04 0.03 1.39
C 1.41 -1.16 -2.04
C -0.68 -0.24 -0.87
O -0.16 0.58 0.15
C 0.56 0.49 3.75
H -1.17 -2.54 -2.61
C -1.95 0.37 -1.46
C 0.36 1.04 2.39
N 1.14 1.20 4.63
H 1.11 -2.06 -0.16
H 1.47 2.25 0.90
C -0.81 -0.65 -3.20
Br -3.52 0.01 -0.39
Cl 2.44 -1.01 -3.43
O -1.82 -2.32 -4.44
N -0.84 -2.06 -3.44
C 1.17 2.24 1.94
C -0.26 2.43 2.25
H 0.53 0.75 -2.31
H -0.63 -0.16 -4.15
H 1.66 1.14 6.42
O -2.09 -0.15 -2.71
O -0.23 -1.14 1.61
H 2.64 -2.56 -1.09
C 0.20 -0.27 -2.11
H -1.32 -2.81 -5.10
H 0.18 -0.50 3.97
H 1.90 2.57 2.67
O 1.19 0.52 5.85
H -0.51 2.89 3.19
H -0.95 2.58 1.43
C 1.74 -1.97 -1.04
H -0.90 -1.23 -0.48

Structure: C=C(Cl)[C@@H]1[C@@H](OC(=O)C2(/C=N/O)CC2)[C@](F)(Br)O[C@@H]1NO